Reaction thermochemistry, calculated (isolated molecules, 298.15 K, ±3 kJ/mol)

| reaction | reaction enthalpy (kJ/mol) |
| --- | --- |
| C#Cc1nc(N(C)C)cc([N+](=O)[O-])n1 + water, O = C#Cc1nccc(N(C)C)n1 + nitric acid, O[N+](=O)[O-] | 117.0 |
| acetylene, C#C + Cc1nccc(N(C)C)n1 = C#Cc1nccc(N(C)C)n1 + methane, C | -10.1 |
| C#Cc1nc(Cl)cc(OC(C)=O)n1 + hydrogen chloride, Cl = C#Cc1nccc(OC(C)=O)n1 + chlorine, ClCl | 124.5 |
| C=Cc1nccc(OC(C)=O)n1 = C#Cc1nccc(OC(C)=O)n1 + hydrogen, [H][H] | 196.6 |
| CC(O)c1ccnc(C(=O)O)n1 = C=Cc1ccnc(C(=O)O)n1 + water, O | 44.6 |
| O=C(O)c1nccc(CCCl)n1 = C=Cc1ccnc(C(=O)O)n1 + hydrogen chloride, Cl | 50.6 |
| Cc1nccc(C(C)Br)n1 = C=Cc1ccnc(C)n1 + hydrogen bromide, Br | 65.0 |
| C=Cc1ccnc(CCl)n1 + hydrogen chloride, Cl = C=Cc1ccnc(C)n1 + chlorine, ClCl | 106.1 |
| O=Cc1nccc(CCBr)n1 = C=Cc1ccnc(C=O)n1 + hydrogen bromide, Br | 66.3 |
| O=Cc1nccc(C2CC=CCC2)n1 = C=Cc1ccnc(C=O)n1 + 1,3-butadiene, C=CC=C | 160.6 |
| C1=CCC(c2ccnc(Cc3ccccc3)n2)CC1 = C=Cc1ccnc(Cc2ccccc2)n1 + 1,3-butadiene, C=CC=C | 161.5 |
| BrCC(Br)c1ccnc(Cc2ccccc2)n1 = C=Cc1ccnc(Cc2ccccc2)n1 + bromine, BrBr | 110.8 |
| CS(=O)(=O)c1nccc(C2CC=CCC2)n1 = C=Cc1ccnc(S(C)(=O)=O)n1 + 1,3-butadiene, C=CC=C | 161.7 |
| CS(=O)(=O)c1nccc(CCO)n1 = C=Cc1ccnc(S(C)(=O)=O)n1 + water, O | 38.0 |
| OCCc1ccnc(S)n1 = C=Cc1ccnc(S)n1 + water, O | 37.2 |
| CCc1ccnc(S)n1 = C=Cc1ccnc(S)n1 + hydrogen, [H][H] | 120.2 |
| C=Cc1nccc(-c2ccccc2Cl)n1 + hydrogen chloride, Cl = C=Cc1nccc(-c2ccccc2)n1 + chlorine, ClCl | 112.1 |
| CC(Cl)c1nccc(-c2ccccc2)n1 = C=Cc1nccc(-c2ccccc2)n1 + hydrogen chloride, Cl | 56.7 |
| C=Cc1nccc(C(=O)OC)n1 + water, O = C=Cc1nccc(C(=O)O)n1 + methanol, CO | 9.9 |
| O=C(O)c1ccnc(C(Br)CBr)n1 = C=Cc1nccc(C(=O)O)n1 + bromine, BrBr | 106.1 |
| C=Cc1nccc(C(C)(C)Cl)n1 + hydrogen chloride, Cl = C=Cc1nccc(C(C)C)n1 + chlorine, ClCl | 127.3 |
| C=Cc1nccc(C(C)CCl)n1 + hydrogen chloride, Cl = C=Cc1nccc(C(C)C)n1 + chlorine, ClCl | 120.6 |
| ethylene, C=C + Cc1nccc(C(F)(F)F)n1 = C=Cc1nccc(C(F)(F)F)n1 + methane, C | -26.5 |
| C=Cc1nc([N+](=O)[O-])cc(C(F)(F)F)n1 + water, O = C=Cc1nccc(C(F)(F)F)n1 + nitric acid, O[N+](=O)[O-] | 102.7 |